**Computed reaction energies (gas phase, 298.15 K, from a machine-learned potential, ±0.03 eV)**

{"reaction": "FCC1CCC(CCl)C1 → C=C1CCC(CF)C1 + hydrogen chloride (Cl)", "delta_h_ev": 0.573}
{"reaction": "FCC1CCC(CCl)C1 + methane (C) → CC1CCC(CCl)C1 + fluoromethane (CF)", "delta_h_ev": 0.261}